**Conformers, computed (isolated molecules, atoms numbered as in the SMILES, hydrogens last, ±0.1 kcal/mol)**

Cc1ccc([C@H](C)[C@H]2CNC[C@H]3CCCC[C@@H]32)cc1

conformer	shape	energy above the lowest (kcal/mol)
1	C4-C5-C6-C7 25°; C5-C6-C8-C9 74°	0.00
2	C4-C5-C6-C7 57°; C5-C6-C8-C9 178°	0.02
3	C4-C5-C6-C7 46°; C5-C6-C8-C9 -55°	0.29
4	C4-C5-C6-C7 28°; C5-C6-C8-C9 65°	0.33
5	C4-C5-C6-C7 -107°; C5-C6-C8-C9 166°	2.32

Cc1ccc([C@H](C)[C@H]2CNC[C@@H]3CCCC[C@@H]32)cc1

conformer	shape	energy above the lowest (kcal/mol)
1	C4-C5-C6-C7 28°; C5-C6-C8-C9 62°; C6 on C8 equatorial; C13 on C12 axial; C16 on C17 equatorial; C11 on C12 equatorial; C8 on C17 axial	0.00
2	C4-C5-C6-C7 -153°; C5-C6-C8-C9 62°; C6 on C8 equatorial; C13 on C12 axial; C16 on C17 equatorial; C11 on C12 equatorial; C8 on C17 axial	0.03
3	C4-C5-C6-C7 -104°; C5-C6-C8-C9 152°; C6 on C8 equatorial; C13 on C12 axial; C16 on C17 equatorial; C11 on C12 equatorial; C8 on C17 axial	1.60
4	C4-C5-C6-C7 40°; C5-C6-C8-C9 -75°; C6 on C8 equatorial; C13 on C12 axial; C16 on C17 equatorial; C11 on C12 equatorial; C8 on C17 axial	2.47

O=C1NC(=O)[C@H](c2ccc(F)cc2)[C@H]1CF

conformer	shape	energy above the lowest (kcal/mol)
1	C4-C6-C7-C8 -48°; C6-C14-C15-F16 54°	0.00
2	C4-C6-C7-C8 154°; C6-C14-C15-F16 -61°	1.12
3	C4-C6-C7-C8 -53°; C6-C14-C15-F16 -165°	3.46
4	C4-C6-C7-C8 -123°; C6-C14-C15-F16 -161°	3.91

C[C@H](CNS(=O)(=O)c1[nH]cc2ccncc12)C1CCCCCC1

conformer	shape	energy above the lowest (kcal/mol)
1	C1-C2-C3-N4 69°; C2-C3-N4-S5 -172°; C3-N4-S5-O6 -169°; N4-S5-C8-N9 105°; C1-C2-C17-C18 59°	0.00
2	C1-C2-C3-N4 -67°; C2-C3-N4-S5 -158°; C3-N4-S5-O6 -176°; N4-S5-C8-N9 -96°; C1-C2-C17-C18 172°	0.54
3	C1-C2-C3-N4 71°; C2-C3-N4-S5 165°; C3-N4-S5-O6 41°; N4-S5-C8-N9 -78°; C1-C2-C17-C18 -171°	0.86
4	C1-C2-C3-N4 61°; C2-C3-N4-S5 167°; C3-N4-S5-O6 36°; N4-S5-C8-N9 124°; C1-C2-C17-C18 50°	1.34
5	C1-C2-C3-N4 70°; C2-C3-N4-S5 -154°; C3-N4-S5-O6 -166°; N4-S5-C8-N9 -119°; C1-C2-C17-C18 -35°	2.25